# Conformers of C[Si](C)(CO)c1ncnc(NC(=O)[C@H]2C[C@H]3OCCC[C@@H]32)n1 (calculated, isolated molecules, atoms numbered as in the SMILES, hydrogens last, ±0.4 kJ/mol)

| conformer | shape | ΔE (kJ/mol) |
| --- | --- | --- |
| 1 | C1-Si2-C4-O5 163°; Si2-C4-O5-H31 -64°; C1-Si2-C6-N7 -105°; N9-C10-N11-C12 -170°; C10-N11-C12-O13 -179°; C15 on C16 equatorial; C14 on C21 equatorial; hydrogen bond O5-H···N7 2.14 Å | 0.00 |
| 2 | C1-Si2-C4-O5 65°; Si2-C4-O5-H31 -179°; C1-Si2-C6-N7 21°; N9-C10-N11-C12 -176°; C10-N11-C12-O13 -178°; C15 on C16 equatorial; C14 on C21 equatorial | 8.37 |
| 3 | C1-Si2-C4-O5 -164°; Si2-C4-O5-H31 64°; C1-Si2-C6-N7 51°; N9-C10-N11-C12 167°; C10-N11-C12-O13 175°; C15 on C16 equatorial; C14 on C21 equatorial | 9.22 |
| 4 | C1-Si2-C4-O5 -180°; Si2-C4-O5-H31 -174°; C1-Si2-C6-N7 -62°; N9-C10-N11-C12 2°; C10-N11-C12-O13 -180°; C15 on C16 equatorial; C14 on C21 equatorial | 10.79 |